**Electron affinities of radicals (computed, isolated molecules, 298.15 K, machine-learned potential, ±0.02 eV)**

{"radical": "[CH2]S(=O)(=O)c1ncccc1CN", "anion": "[CH2-]S(=O)(=O)c1ncccc1CN", "electron_affinity_ev": 2.498}
{"radical": "CS(=O)(=O)c1ncccc1C[NH]", "anion": "CS(=O)(=O)c1ncccc1C[NH-]", "electron_affinity_ev": 1.581}
{"radical": "[CH2]S(=O)(=O)c1cnc(Cl)nc1", "anion": "[CH2-]S(=O)(=O)c1cnc(Cl)nc1", "electron_affinity_ev": 2.981}
{"radical": "N#C[C]1CCN(C#N)C1", "anion": "N#C[C-]1CCN(C#N)C1", "electron_affinity_ev": 2.006}
{"radical": "C[Si](C)(C)C1=CC([SiH3])=N[N]1", "anion": "C[Si](C)(C)c1cc([SiH3])n[n-]1", "electron_affinity_ev": 3.365}
{"radical": "C=CCC[CH]C(=O)OO", "anion": "C=CCC[CH-]C(=O)OO", "electron_affinity_ev": 2.151}
{"radical": "C=CCCCC(=O)O[O]", "anion": "C=CCCCC(=O)O[O-]", "electron_affinity_ev": 2.271}